# Geometry and vibrations of NCCc1ccc(C(F)(F)F)cc1, C9H10F3N (computed, gas phase, Å, at the energy minimum)

Frequencies (harmonic, cm-1): 9, 44, 56, 112, 155, 189, 243, 268, 314, 349, 393, 412, 421, 466, 529, 584, 598, 623, 646, 747, 758, 811, 843, 854, 858, 899, 932, 977, 993, 1038, 1053, 1090, 1114, 1132, 1168, 1174, 1203, 1206, 1216, 1236, 1336, 1341, 1352, 1359, 1369, 1424, 1449, 1488, 1517, 1560, 1628, 1659, 1668, 2981, 3049, 3082, 3105, 3176, 3187, 3209, 3210, 3503, 3590
Zero-point energy: 112.9 kcal/mol
Entropy at 298.15 K (vibrations below 60 cm^-1 counted as 60): 455.2 J/(mol K)
Rotational constants (GHz): 1.966, 0.370, 0.357

23
NCCc1ccc(C(F)(F)F)cc1
C 0.1240 2.3909 1.6399
C -0.2589 -1.6067 -1.4016
H 0.5396 3.1725 2.2758
C 0.4480 -0.8988 0.7836
H 2.0189 2.0398 0.6980
C 1.2508 1.4560 1.2077
N -0.8675 1.6562 2.4194
H 0.7843 1.6085 -1.4596
C 0.0407 -0.3464 -1.9087
F -0.4433 -2.5127 -3.5661
H -1.5741 2.2862 2.7735
H -0.2842 -2.8674 0.3326
C 0.7542 0.3704 0.2937
C -0.0563 -1.8854 -0.0556
H -0.1091 -0.1367 -2.9577
F -0.5326 -3.8888 -1.9092
C 0.5440 0.6309 -1.0620
H 0.6059 -1.1135 1.8318
F -2.1921 -2.5838 -2.3171
C -0.8510 -2.6496 -2.2993
H -0.2924 2.8790 0.7502
H 1.6964 1.0147 2.0991
H -1.3452 0.9849 1.8316